Bonds broken and formed, calculated (isolated molecules, 298.15 K, bond dissociation enthalpies in kcal/mol, from a machine-learned potential, ±0.5 kcal/mol)

CC(=O)S + Cl (hydrogen chloride) → CCl (chloromethane) + O=CS; broken C-C in CC(=O)S 82.0, Cl-H in Cl (hydrogen chloride) 103.0; formed C-Cl in CCl (chloromethane) 83.6, C-H in O=CS 86.5; ΔH 185.0 - 170.1 = 14.9 kcal/mol

CSc1ccc(SC)s1 + C (methane) → CC (ethane) + CSc1ccc(S)s1; broken C-S in CSc1ccc(SC)s1 59.4, C-H in C (methane) 104.7; formed C-C in CC (ethane) 90.0, S-H in CSc1ccc(S)s1 72.1; ΔH 164.1 - 162.1 = 2.0 kcal/mol

C#CCNC(=O)O + O (water) → C#CCO (hydroxymethylacetylene) + NC(=O)O; broken C-N in C#CCNC(=O)O 83.1, O-H in O (water) 118.6; formed C-O in C#CCO (hydroxymethylacetylene) 80.6, N-H in NC(=O)O 113.7; ΔH 201.7 - 194.3 = 7.4 kcal/mol

CN=C=O + BrBr (bromine) → O=C=NCBr + Br (hydrogen bromide); broken C-H in CN=C=O 94.3, Br-Br in BrBr (bromine) 46.0; formed C-Br in O=C=NCBr 59.9, H-Br in Br (hydrogen bromide) 87.2; ΔH 140.3 - 147.1 = -6.8 kcal/mol

C#CCC(Br)CO + C (methane) → C#CCC (ethylacetylene) + OCCBr; broken C-C in C#CCC(Br)CO 79.5, C-H in C (methane) 104.7; formed C-C in C#CCC (ethylacetylene) 78.9, C-H in OCCBr 100.4; ΔH 184.2 - 179.3 = 4.9 kcal/mol